Geometry (computed, gas phase, Å, at the energy minimum)

27
C12H12BrNO
H 2.001 3.513 -1.381
C 1.814 0.301 -2.071
C 1.741 1.640 -2.570
C -2.820 -0.636 0.462
H 2.002 -1.585 -0.090
H 1.605 -1.071 2.321
H -0.261 -2.521 1.643
C 2.061 0.404 -0.741
C -2.119 -1.753 0.921
H 1.695 -0.615 -2.622
O 2.149 1.712 -0.376
C 1.352 -0.336 1.557
C 2.212 -0.603 0.324
H 1.557 1.956 -3.581
H -2.626 -2.706 1.002
C -0.817 0.685 0.748
C 1.954 2.447 -1.503
H -2.684 1.464 0.039
H -4.503 -0.027 -0.493
C -0.109 -0.425 1.208
H -0.315 1.641 0.672
C -0.784 -1.642 1.285
C -2.151 0.586 0.383
Br 4.107 -0.708 0.879
H 1.600 0.649 1.949
H -4.482 -1.645 -0.118
N -4.180 -0.725 0.156

Structure: Nc1ccc(C[C@H](Br)c2ccco2)cc1

40
C14H19NO4S2
C 2.652 1.161 2.318
H 3.800 0.145 -0.166
C 2.292 0.013 1.374
N -3.969 -2.979 -1.732
H 3.663 1.509 2.088
H 1.316 -2.239 -1.460
C -0.482 1.599 1.792
O 2.011 -0.392 -1.050
H -2.605 0.582 0.063
H -4.210 0.255 -0.650
O 0.075 0.750 0.822
C 1.656 -1.679 -0.592
C 1.702 2.349 2.283
H 2.668 0.794 3.346
H 2.535 -2.200 -0.196
C 0.811 -0.345 1.372
C 0.577 -1.592 0.489
C -0.859 -1.514 -0.006
H -0.685 -1.717 -2.130
H -3.758 -0.254 -3.475
H -0.535 -0.079 -1.520
H 2.832 -0.876 1.714
H -0.837 2.466 1.228
S -2.861 1.600 -2.189
O 0.426 1.964 2.785
H 2.070 3.130 2.946
C 2.726 0.338 -0.060
C -3.150 0.380 -0.852
H 0.630 -2.473 1.131
C -2.782 -0.004 -3.062
C -3.334 -2.013 -1.677
C -2.568 -0.766 -1.713
H 0.448 -0.548 2.381
H 2.543 1.388 -0.280
H 1.605 2.770 1.279
O -1.770 -1.802 0.739
H -0.584 0.362 -3.819
C -1.098 -1.009 -1.410
H -1.306 1.111 2.318
S -1.645 -0.182 -4.429

Structure: N#C[C@]1(CC(=O)[C@H]2COC[C@H]3CCOCO[C@H]32)CS[C@H]1S

40
C14H19NO4S2
C -0.253 2.645 -0.794
C 2.027 1.856 -1.434
H 3.535 1.207 -0.036
C 3.171 0.935 -1.026
S 1.008 -0.326 3.619
H -1.911 -0.453 -2.166
C 2.012 -0.945 -1.935
H 0.170 -0.999 0.766
H -1.211 -3.295 0.864
H 0.039 0.696 -2.730
C -2.189 1.437 -1.213
N -3.552 -0.727 3.261
C 0.681 1.441 -0.845
C -1.738 -0.762 -0.116
O -1.536 2.305 -0.312
C -2.568 -1.091 2.774
H 2.283 2.865 -1.100
H 0.146 3.398 -0.117
H -0.676 -1.754 4.348
S 0.409 -3.230 2.744
C -1.279 -1.546 2.248
H 2.265 -1.995 -2.043
C -0.826 -0.682 1.083
H -3.198 1.283 -0.839
H 0.831 1.084 0.173
H 1.941 1.910 -2.522
C -1.455 0.099 -1.342
C 0.013 0.344 -1.687
O 2.802 -0.434 -0.904
C -0.196 -1.630 3.378
O 0.645 -0.925 -1.619
O -2.721 -1.471 -0.116
H -1.990 -3.628 2.431
H -0.756 0.361 1.396
H 2.196 -0.409 -2.874
H -2.250 1.910 -2.201
C -1.219 -3.058 1.921
H -0.340 3.095 -1.794
H 1.688 -0.543 2.484
H 4.004 1.033 -1.728

Structure: N#C[C@]1(CC(=O)[C@H]2COC[C@@H]3CCOCO[C@H]32)CS[C@H]1S

31
C10H13NO6S
H -2.588 -0.600 0.331
C 0.804 -0.828 1.607
H 1.386 -0.927 3.434
H 2.889 0.833 2.114
O 1.177 -1.552 2.722
C -1.574 0.205 -2.776
H 3.480 -0.843 2.041
C -0.283 -0.300 -2.760
C -2.423 0.099 -1.686
H 3.751 0.252 0.670
C -0.651 -1.030 -0.481
H 1.232 2.147 0.928
O -3.203 1.303 -3.982
O -1.440 0.434 2.444
O -1.289 0.958 -4.935
H 0.340 -0.203 -3.635
S -0.038 0.688 2.285
H -3.423 0.498 -1.745
O 1.867 -0.433 0.797
H 0.413 -2.585 0.547
C 0.175 1.945 1.065
N -2.060 0.872 -3.991
C -0.148 -1.679 0.781
C 3.062 -0.023 1.462
O 0.758 1.040 3.439
C -1.951 -0.524 -0.538
H -0.339 2.814 1.471
H -0.980 -1.949 1.427
H 1.176 -1.314 -1.569
H -0.291 1.621 0.139
C 0.171 -0.921 -1.605

Structure: CO[C@](O)(Cc1ccc([N+](=O)[O-])cc1)S(C)(=O)=O

22
C8H11NO2
H 2.781 -2.139 1.106
H 1.326 0.506 -0.639
C -0.113 2.156 1.676
H -1.092 -1.988 0.164
H 1.324 -2.814 -0.740
H 1.548 -0.855 1.614
C 0.011 3.341 2.466
C 1.833 -1.651 0.939
C -0.306 -1.406 -0.331
H 0.948 2.925 0.038
C 0.414 2.078 0.450
H -2.533 -1.836 -1.624
N 0.105 4.295 3.116
H -2.123 -0.114 -1.750
C 1.043 -2.015 -0.067
H -0.654 1.325 2.103
H -0.128 1.156 -1.380
C 0.321 0.876 -0.422
C -1.843 -1.117 -2.072
O -0.505 -1.422 -1.713
O -0.456 -0.116 0.219
H -1.901 -1.184 -3.153

Structure: C=C[C@H](OC)OC/C=C/C#N

21
C6H12O3
C -0.540 -0.074 0.430
H 1.079 3.007 -0.285
H -0.739 1.785 -1.392
C -1.280 -3.117 2.264
C -0.375 -1.123 1.475
H -0.306 -3.617 2.244
H -1.522 0.383 0.360
H -0.498 -0.687 2.476
O 0.555 0.867 -2.730
H -2.059 -3.844 2.055
C 0.437 0.314 -0.389
H -1.436 -2.697 3.262
O -1.357 -2.118 1.274
H -0.071 0.166 -2.918
C 0.276 1.378 -1.424
H 1.127 3.004 -3.082
H 1.412 -0.160 -0.336
H 2.276 2.095 -1.222
O 1.128 3.484 -2.249
C 1.264 2.512 -1.236
H 0.630 -1.558 1.423

Structure: COC/C=C/[C@H](O)CO